Enthalpies of isomers (calculated, gas phase, 298.15 K)

**C14H22N6S2 (±4 kJ/mol)**

isomer: ΔH relative to the lowest isomer listed (kJ/mol)
CS[C@@H](N(C)C)N(C)c1nc2c(c3snnc13)C[C@@H](C)CN2: 0
CC(C)(C)/C=C(/CSc1c[nH]c(CN)c1)c1nsc(NN)n1: 45

**C8H14F3N3O2S (±1.1 kJ/mol)**

C[C@@H]1OCS[C@@H]2NCN([C@@H](N)OC(F)(F)F)[C@H]12: 0
C[C@@H]1OCS[C@@H]2NCN([C@H](N)OC(F)(F)F)[C@@H]12: 5
C[C@@H]1OCS[C@@H]2NCN([C@H](N)OC(F)(F)F)[C@H]12: 8
C[C@@H]1OCS[C@@H]2NCN([C@@H](N)OC(F)(F)F)[C@@H]12: 13

**C16H21N3OS (±4 kJ/mol)**

Oc1cnc(N(CCc2ccccc2)[C@@H]2CCCNC2)s1: 0
CCc1ccc(SCO)cc1CNc1ccccc1NN: 43
C#Cc1c[nH]c(NC(=O)[C@@H]2CCNC[C@@H]3CCS[C@H]3C2)c1: 67
C(=N/[C@@H]1CS[C@@H]2OC[C@H]3CCCC[C@]32C1)/c1ccnnc1: 109
C=C[C@@H]1CC[C@@]2(/C=C/c3cnsn3)CN[C@](C=C)(OC)[C@@H]12: 131
Cc1c(CNc2cnon2)cccc1[C@@H](C)[C@@H]1CCSC1: 136

**C6H7N3O3 (±2 kJ/mol)**

CC(=O)Nc1nc(C(N)=O)co1: 0
CC(=O)Nc1cc(C(N)=O)no1: 105
O=Cc1nc([C@@H](C=O)CO)n[nH]1: 163

**C18H33NS (±1.3 kJ/mol)**

CN([C@@H]1CCCSCC1)[C@H]1CCC[C@@H]2CCCC[C@H]2C1: 0
CN([C@@H]1CCCSCC1)[C@@H]1CCC[C@H]2CCCC[C@H]2C1: 15
CN([C@@H]1CCCSCC1)[C@@H]1CCC[C@@H]2CCCC[C@@H]2C1: 16
CN([C@@H]1CCCSCC1)[C@H]1CCC[C@@H]2CCCC[C@@H]2C1: 21

**C9H18O (±0.8 kJ/mol)**

CC(C)(C)C/C=C/CCO: 0
CC(C)(C)C/C=C\CCO: 4

**C18H21N3O2S (±1.4 kJ/mol)**

O=C(O)[C@@H]1C[C@@H]2CCS[C@H]2[C@H](/C=C\Nc2cccc3[nH]ncc23)C1: 0
O=C(O)[C@@H]1C[C@@H]2CCS[C@H]2[C@@H](/C=C\Nc2cccc3[nH]ncc23)C1: 11
O=C(O)[C@@H]1C[C@@H]2CCS[C@H]2[C@H](/C=C/Nc2cccc3[nH]ncc23)C1: 12
O=C(O)[C@@H]1C[C@@H]2CCS[C@@H]2[C@H](/C=C\Nc2cccc3[nH]ncc23)C1: 14

**C11H9FN4O4S (±1.3 kJ/mol)**

NS(=O)(=O)c1cc(/C(F)=C\OC(=O)c2cnc[nH]2)ccn1: 0
NS(=O)(=O)c1cc(/C(F)=C/OC(=O)c2cnc[nH]2)ccn1: 10